## Calculated reaction enthalpies from bond strengths (isolated molecules, 298.15 K, bond dissociation enthalpies in kJ/mol, ±2 kJ/mol)

C=COC(C=C)CN + methane (C) -> C=CC(C)CN + vinyl alcohol (C=CO)
Broken: C-O in C=COC(C=C)CN 224, C-H in methane (C) 438
Formed: C-C in C=CC(C)CN 319, O-H in vinyl alcohol (C=CO) 358
ΔH = 662 - 677 = -15 kJ/mol